Bonds broken and formed, calculated (isolated molecules, 298.15 K, bond dissociation enthalpies in kcal/mol, ±0.5 kcal/mol):

O=[N+]([O-])CC=CCO + OO (hydrogen peroxide) → O (water) + O=[N+]([O-])C(O)C=CCO: ΔH -66.9 kcal/mol
  broken: H-C in O=[N+]([O-])CC=CCO 84.9, O-O in OO (hydrogen peroxide) 50.1
  formed: H-O in O (water) 118.6, C-O in O=[N+]([O-])C(O)C=CCO 83.3

OB(O)CC=CCCl + [H][H] (hydrogen) → CC=CCB(O)O + Cl (hydrogen chloride): ΔH -15.8 kcal/mol
  broken: C-Cl in OB(O)CC=CCCl 70.1, H-H in [H][H] (hydrogen) 104.1
  formed: C-H in CC=CCB(O)O 87.0, Cl-H in Cl (hydrogen chloride) 103.0